## Computed enthalpies of homolysis (gas phase, 298.15 K, ±2 kJ/mol)

### CC(C=O)CC1CC1

bond: radicals formed; enthalpy of homolysis (kJ/mol)
C-C: [CH3] + O=C[CH]CC1CC1; 333
C-C: C[CH]CC1CC1 + [CH]=O; 344
C-C: C[CH]C=O + [CH2]C1CC1; 317
C-C: [CH2]C(C)C=O + [CH]1CC1; 413
C-H: [CH2]C(C=O)CC1CC1 + [H]; 425
C-H: C[C](C=O)CC1CC1 + [H]; 360
C-H: CC([C]=O)CC1CC1 + [H]; 372
C-H: CC([CH]C1CC1)C=O + [H]; 403
C-H: CC(C=O)C[C]1CC1 + [H]; 445
C-H: CC(C=O)CC1[CH]C1 + [H]; 455

### CS(=O)(=O)C1CCC(C#N)C(Cl)C1

C-S: [CH3] + N#CC1CCC([S](=O)=O)CC1Cl; 302
C-S: C[S](=O)=O + N#CC1CC[CH]CC1Cl; 297
C-C: CS(=O)(=O)C1CC[CH]C(Cl)C1 + [C]#N; 488
C-Cl: CS(=O)(=O)C1C[CH]C(C#N)CC1 + [Cl]; 355
C-H: [CH2]S(=O)(=O)C1CCC(C#N)C(Cl)C1 + [H]; 439
C-H: CS(=O)(=O)[C]1CCC(C#N)C(Cl)C1 + [H]; 408
C-H: CS(=O)(=O)C1[CH]CC(C#N)C(Cl)C1 + [H]; 410
C-H: CS(=O)(=O)C1C[CH]C(C#N)C(Cl)C1 + [H]; 424
C-H: CS(=O)(=O)C1CC[C](C#N)C(Cl)C1 + [H]; 382
C-H: CS(=O)(=O)C1CCC(C#N)[C](Cl)C1 + [H]; 411
C-H: CS(=O)(=O)C1[CH]C(Cl)C(C#N)CC1 + [H]; 421